Acidities of COCNCC(C)=O (computed, isolated molecules, 298.15 K, from a machine-learned potential, ±1.9 kJ/mol)

| ion formed | atom | deprotonation enthalpy (kJ/mol) |
| --- | --- | --- |
| COCN[CH-]C(C)=O | C | 1514.8 |
| [CH2-]C(=O)CNCOC | C | 1515.7 |
| COC[N-]CC(C)=O | N | 1565.2 |